# Conformers (calculated, gas phase, atoms numbered as in the SMILES, hydrogens last, from a machine-learned potential, ±0.4 kJ/mol)

## CC(C)[C@]1(Br)CCOCO1

conformer: shape | energy above the lowest (kJ/mol)
1: C1-C2-C4-Br5 65°; C2 on C4 equatorial; Br5 on C4 axial | 0.0
2: C1-C2-C4-Br5 -169°; C2 on C4 equatorial; Br5 on C4 axial | 3.1
3: C1-C2-C4-Br5 171° | 28.3
4: C1-C2-C4-Br5 -63° | 29.0
5: C1-C2-C4-Br5 -67° | 31.0

## C[Si](C)(C[N+](=O)[O-])c1onnc1NO

1: C1-Si2-C4-N5 -118°; Si2-C4-N5-O6 83°; C1-Si2-C8-O9 21°; N11-C12-N13-O14 134°; C12-N13-O14-H24 122°; hydrogen bond O14-H···O7 1.93 Å | 0.0
2: C1-Si2-C4-N5 51°; Si2-C4-N5-O6 -79°; C1-Si2-C8-O9 120°; N11-C12-N13-O14 -161°; C12-N13-O14-H24 -123°; hydrogen bond O14-H···O7 2.11 Å | 4.2
3: C1-Si2-C4-N5 -1°; Si2-C4-N5-O6 -88°; C1-Si2-C8-O9 -120°; N11-C12-N13-O14 -107°; C12-N13-O14-H24 -118°; hydrogen bond O14-H···O6 1.95 Å | 5.7
4: C1-Si2-C4-N5 86°; Si2-C4-N5-O6 99°; C1-Si2-C8-O9 3°; N11-C12-N13-O14 149°; C12-N13-O14-H24 132° | 12.1
5: C1-Si2-C4-N5 -60°; Si2-C4-N5-O6 89°; C1-Si2-C8-O9 -125°; N11-C12-N13-O14 -160°; C12-N13-O14-H24 -130° | 13.9

## CC#C/C=C\[C@H](C=O)N(C)C

1: C4-C5-C6-C7 -135°; C5-C6-C7-O8 11°; C5-C6-N9-C10 55° | 0.0
2: C4-C5-C6-C7 -136°; C5-C6-C7-O8 10°; C5-C6-N9-C10 55° | 0.0
3: C4-C5-C6-C7 -136°; C5-C6-C7-O8 9°; C5-C6-N9-C10 55° | 0.1
4: C4-C5-C6-C7 -109°; C5-C6-C7-O8 108°; C5-C6-N9-C10 179° | 1.6
5: C4-C5-C6-C7 -94°; C5-C6-C7-O8 -112°; C5-C6-N9-C10 180° | 4.3

## C=C[C@H](Br)C[C@H](C=C)c1ccccc1

1: C1-C2-C3-Br4 -117°; C2-C3-C5-C6 -177°; C3-C5-C6-C7 -180°; C5-C6-C7-C8 -3°; C5-C6-C9-C10 -106° | 0.0
2: C1-C2-C3-Br4 -115°; C2-C3-C5-C6 -177°; C3-C5-C6-C7 -177°; C5-C6-C7-C8 -131°; C5-C6-C9-C10 57° | 1.1
3: C1-C2-C3-Br4 122°; C2-C3-C5-C6 -176°; C3-C5-C6-C7 -177°; C5-C6-C7-C8 -130°; C5-C6-C9-C10 56° | 4.0
4: C1-C2-C3-Br4 121°; C2-C3-C5-C6 -177°; C3-C5-C6-C7 178°; C5-C6-C7-C8 113°; C5-C6-C9-C10 -119° | 4.3
5: C1-C2-C3-Br4 -115°; C2-C3-C5-C6 -67°; C3-C5-C6-C7 -65°; C5-C6-C7-C8 117°; C5-C6-C9-C10 -128° | 4.4

## C=C[C@H](Br)C[C@@H](C=C)c1ccccc1

1: C1-C2-C3-Br4 -114°; C2-C3-C5-C6 -65°; C3-C5-C6-C7 178°; C5-C6-C7-C8 3°; C5-C6-C9-C10 -63° | 0.0
2: C1-C2-C3-Br4 -116°; C2-C3-C5-C6 -176°; C3-C5-C6-C7 59°; C5-C6-C7-C8 -111°; C5-C6-C9-C10 -61° | 2.0
3: C1-C2-C3-Br4 120°; C2-C3-C5-C6 -175°; C3-C5-C6-C7 60°; C5-C6-C7-C8 -112°; C5-C6-C9-C10 118° | 4.5
4: C1-C2-C3-Br4 110°; C2-C3-C5-C6 -69°; C3-C5-C6-C7 178°; C5-C6-C7-C8 1°; C5-C6-C9-C10 108° | 5.9
5: C1-C2-C3-Br4 -118°; C2-C3-C5-C6 67°; C3-C5-C6-C7 168°; C5-C6-C7-C8 130°; C5-C6-C9-C10 -56° | 8.6

## C[C@H]1CC[C@H](CN(c2ccccc2)C(C)(C)C)[C@H](NO)C1

1: C4-C5-C6-N7 141°; C5-C6-N7-C8 -67°; C6-N7-C8-C9 -46°; C6-N7-C14-C15 -59°; C5-C18-N19-O20 59°; C1 on C2 axial; C6 on C5 axial; N19 on C18 equatorial | 0.0
2: C4-C5-C6-N7 171°; C5-C6-N7-C8 -71°; C6-N7-C8-C9 127°; C6-N7-C14-C15 174°; C5-C18-N19-O20 175°; C1 on C2 equatorial; C6 on C5 equatorial; N19 on C18 axial | 3.0
3: C4-C5-C6-N7 -177°; C5-C6-N7-C8 -57°; C6-N7-C8-C9 -45°; C6-N7-C14-C15 -58°; C5-C18-N19-O20 -52°; C1 on C2 equatorial; C6 on C5 equatorial; N19 on C18 axial | 3.5
4: C4-C5-C6-N7 67°; C5-C6-N7-C8 68°; C6-N7-C8-C9 50°; C6-N7-C14-C15 -176°; C5-C18-N19-O20 180°; C1 on C2 equatorial; C6 on C5 equatorial; N19 on C18 axial | 3.9
5: C4-C5-C6-N7 66°; C5-C6-N7-C8 -117°; C6-N7-C8-C9 130°; C6-N7-C14-C15 -56°; C5-C18-N19-O20 88°; C1 on C2 equatorial; C6 on C5 equatorial; N19 on C18 axial | 12.4